# Enthalpies of homolysis (computed, isolated molecules, 298.15 K, from a machine-learned potential, ±0.5 kcal/mol)

## CCC(C)N

bond	radicals formed	enthalpy of homolysis (kcal/mol)
C-C	methyl radical, [CH3] + [CH2]C(C)N	90.0
C-C	ethyl radical, [CH2]C + C[CH]N	81.9
C-C	CC[CH]N + methyl radical, [CH3]	83.5
C-N	C[CH]CC + amino radical, [NH2]	85.9
C-H	[CH2]CC(C)N + hydrogen atom, [H]	100.8
C-H	C[CH]C(C)N + hydrogen atom, [H]	99.2
C-H	CC[C](C)N + hydrogen atom, [H]	91.3
C-H	[CH2]C(N)CC + hydrogen atom, [H]	102.0
N-H	CCC(C)[NH] + hydrogen atom, [H]	100.3

## CC(=O)Oc1cccc(Cl)c1

bond	radicals formed	enthalpy of homolysis (kcal/mol)
C-C	methyl radical, [CH3] + O=[C]Oc1cccc(Cl)c1	94.3
C-O	acetyl radical, C[C]=O + [O]c1cccc(Cl)c1	76.6
C-O	CC([O])=O + Clc1c[c]ccc1	99.5
C-Cl	CC(=O)Oc1c[c]ccc1 + chlorine atom, [Cl]	96.6
C-H	[CH2]C(=O)Oc1cccc(Cl)c1 + hydrogen atom, [H]	98.4
C-H	CC(=O)Oc1[c]ccc(Cl)c1 + hydrogen atom, [H]	114.1
C-H	CC(=O)Oc1c[c]cc(Cl)c1 + hydrogen atom, [H]	113.2
C-H	CC(=O)Oc1cc[c]c(Cl)c1 + hydrogen atom, [H]	115.1
C-H	CC(=O)Oc1[c]c(Cl)ccc1 + hydrogen atom, [H]	116.5